## Computed bond lengths and angles of CC(C)[C@@H]1CC[C@@H](CN)CN[C@@H]2C[C@@H](Oc3nnc[nH]3)C[C@@H]21 (isolated molecules, atoms numbered as in the SMILES, hydrogens last)

bond: length (Å)
- C1-C2: 1.526
- C2-C3: 1.527
- C2-C4: 1.545
- C4-C5: 1.549
- C5-C6: 1.532
- C6-C7: 1.527
- C7-C8: 1.525
- C8-N9: 1.463
- C7-C10: 1.526
- C10-N11: 1.469
- N11-C12: 1.458
- C12-C13: 1.525
- C13-C14: 1.523
- C14-O15: 1.447
- O15-C16: 1.328
- C16:N17: 1.302
- N17:N18: 1.396
- N18:C19: 1.299
- C19:N20: 1.369
- C14-C21: 1.528
- C21-C22: 1.545
- C22-C4: 1.531
- C22-C12: 1.545
- N20:C16: 1.359

angle: value (degrees)
- C1-C2-C3: 108.6
- C1-C2-C4: 113.9
- C3-C2-C4: 110.2
- C2-C4-C5: 109.6
- C2-C4-C22: 112.1
- C5-C4-C22: 113.7
- C4-C5-C6: 115.0
- C5-C6-C7: 114.7
- C6-C7-C8: 109.8
- C6-C7-C10: 113.7
- C8-C7-C10: 110.1
- C7-C8-N9: 110.9
- C7-C10-N11: 113.5
- C10-N11-C12: 115.3